# Bonds broken and formed, computed (isolated molecules, 298.15 K, bond dissociation enthalpies in kJ/mol, from a machine-learned potential, ±2 kJ/mol)

COC(=O)C(C)(C)CO + hydrogen peroxide (OO) -> CC(C)(CO)C(=O)O + methyl hydroperoxide (COO)
Broken: C-O in COC(=O)C(C)(C)CO 420.4, O-O in hydrogen peroxide (OO) 209.5
Formed: C-O in CC(C)(CO)C(=O)O 457.5, O-O in methyl hydroperoxide (COO) 184.3
ΔH = 629.9 - 641.8 = -11.9 kJ/mol